Molecules relaxed and distorted, calculated positions (Å). Atoms in the order of the SMILES, hydrogens last

CC(C)/C=C/P(C)C:

Relaxed:
atom	x (Å)	y (Å)	z (Å)
C1	-1.36	2.31	1.42
C2	-0.23	1.28	1.48
C3	-0.05	0.77	2.91
C4	-0.52	0.13	0.55
C5	0.24	-0.25	-0.47
P6	-0.19	-1.66	-1.52
C7	1.42	-2.55	-1.49
C8	-0.02	-0.87	-3.17
H9	-1.48	2.70	0.41
H10	-1.15	3.14	2.09
H11	-2.30	1.86	1.72
H12	0.70	1.75	1.15
H13	0.78	0.06	2.97
H14	0.14	1.59	3.59
H15	-0.95	0.26	3.24
H16	-1.44	-0.42	0.76
H17	1.16	0.29	-0.68
H18	1.57	-2.99	-0.50
H19	1.40	-3.36	-2.21
H20	2.25	-1.89	-1.72
H21	-0.06	-1.64	-3.94
H22	0.93	-0.33	-3.26
H23	-0.84	-0.18	-3.33

0.52 eV higher:
atom	x (Å)	y (Å)	z (Å)
C1	-1.36	2.31	1.42
C2	-0.23	1.28	1.48
C3	-0.05	0.77	2.91
C4	-0.52	0.13	0.55
C5	0.24	-0.25	-0.47
P6	-0.19	-1.66	-1.52
C7	1.42	-2.55	-1.49
C8	-0.02	-0.87	-3.17
H9	-1.48	2.70	0.41
H10	-1.15	3.14	2.09
H11	-2.30	1.86	1.72
H12	0.70	1.75	1.15
H13	0.78	0.06	2.97
H14	0.14	1.59	3.59
H15	-0.95	0.26	3.24
H16	-1.44	-0.42	0.76
H17	1.16	0.29	-0.68
H18	1.57	-2.99	-0.50
H19	1.40	-3.36	-2.21
H20	2.25	-1.89	-1.72
H21	-0.06	-1.64	-3.94
H22	1.11	-0.22	-3.28
H23	-0.84	-0.18	-3.33

C=C[C@@H](CCl)S/C=C\[Si](C)(C)C:

Relaxed:
atom	x (Å)	y (Å)	z (Å)
C1	1.18	3.05	-2.70
C2	0.09	2.29	-2.79
C3	0.06	0.80	-2.67
C4	1.40	0.09	-2.63
Cl5	2.25	0.23	-4.20
S6	-0.91	0.31	-1.19
C7	0.03	1.05	0.09
C8	0.11	0.56	1.33
Si9	-0.58	-1.06	1.98
C10	0.26	-2.48	1.12
C11	-0.21	-1.11	3.81
C12	-2.43	-1.15	1.71
H13	1.10	4.13	-2.78
H14	2.17	2.64	-2.57
H15	-0.88	2.75	-2.93
H16	-0.54	0.39	-3.48
H17	1.26	-0.97	-2.44
H18	2.05	0.51	-1.87
H19	0.49	1.99	-0.19
H20	0.66	1.19	2.03
H21	-0.13	-3.44	1.48
H22	0.10	-2.43	0.04
H23	1.34	-2.47	1.30
H24	0.86	-1.05	3.99
H25	-0.70	-0.29	4.33
H26	-0.57	-2.04	4.25
H27	-2.94	-0.29	2.17
H28	-2.68	-1.16	0.65
H29	-2.83	-2.06	2.16

1.00 eV higher:
atom	x (Å)	y (Å)	z (Å)
C1	1.18	3.05	-2.70
C2	0.09	2.29	-2.79
C3	0.06	0.80	-2.67
C4	1.40	0.09	-2.63
Cl5	2.25	0.23	-4.20
S6	-1.10	0.16	-1.45
C7	0.03	1.05	0.09
C8	0.11	0.56	1.33
Si9	-0.58	-1.06	1.98
C10	0.26	-2.48	1.12
C11	-0.21	-1.11	3.81
C12	-2.43	-1.15	1.71
H13	1.10	4.13	-2.78
H14	2.17	2.64	-2.57
H15	-0.88	2.75	-2.93
H16	-0.54	0.39	-3.48
H17	1.26	-0.97	-2.44
H18	2.05	0.51	-1.87
H19	0.49	1.99	-0.19
H20	0.66	1.19	2.03
H21	-0.13	-3.44	1.48
H22	0.10	-2.43	0.04
H23	1.34	-2.47	1.30
H24	0.86	-1.05	3.99
H25	-0.70	-0.29	4.33
H26	-0.57	-2.04	4.25
H27	-2.94	-0.29	2.17
H28	-2.68	-1.16	0.65
H29	-2.83	-2.06	2.16

FC(F)(F)OC=C=C[SiH3]:

Relaxed:
atom	x (Å)	y (Å)	z (Å)
F1	0.95	3.18	0.10
C2	-0.33	2.92	0.39
F3	-1.09	3.75	-0.29
F4	-0.48	3.17	1.69
O5	-0.69	1.67	0.06
C6	0.01	0.66	0.74
C7	0.48	-0.37	0.09
C8	0.89	-1.45	-0.52
Si9	-0.22	-2.92	-0.75
H10	0.08	0.78	1.81
H11	1.92	-1.47	-0.89
H12	0.34	-4.08	-0.04
H13	-0.32	-3.25	-2.18
H14	-1.55	-2.59	-0.21

0.28 eV higher:
atom	x (Å)	y (Å)	z (Å)
F1	0.95	3.18	0.10
C2	-0.33	2.92	0.39
F3	-1.09	3.75	-0.29
F4	-0.48	3.17	1.69
O5	-0.69	1.67	0.06
C6	0.02	0.67	0.83
C7	0.48	-0.37	0.09
C8	0.89	-1.45	-0.52
Si9	-0.22	-2.92	-0.75
H10	0.08	0.78	1.81
H11	1.92	-1.47	-0.89
H12	0.34	-4.08	-0.04
H13	-0.32	-3.25	-2.18
H14	-1.55	-2.59	-0.21

CC(=O)Oc1ccc(Br)cc1:

0.39 eV higher:
atom	x (Å)	y (Å)	z (Å)
C1	-1.37	3.17	0.44
C2	-0.37	2.08	0.19
O3	0.78	2.23	-0.09
O4	-0.98	0.86	0.31
C5	-0.21	-0.27	0.06
C6	-0.67	-1.15	-0.90
C7	0.05	-2.26	-1.06
C8	1.15	-2.61	-0.39
Br9	2.09	-4.22	-0.70
C10	1.61	-1.73	0.58
C11	0.92	-0.55	0.81
H12	-0.86	4.12	0.48
H13	-2.09	3.18	-0.38
H14	-1.91	2.98	1.36
H15	-1.56	-0.90	-1.46
H16	-0.33	-3.03	-1.88
H17	2.50	-1.97	1.15
H18	1.27	0.15	1.56

Relaxed:
atom	x (Å)	y (Å)	z (Å)
C1	-1.37	3.17	0.44
C2	-0.37	2.08	0.19
O3	0.78	2.23	-0.09
O4	-0.98	0.86	0.31
C5	-0.21	-0.27	0.06
C6	-0.67	-1.15	-0.90
C7	0.02	-2.33	-1.13
C8	1.15	-2.61	-0.39
Br9	2.09	-4.22	-0.70
C10	1.61	-1.73	0.58
C11	0.92	-0.55	0.81
H12	-0.86	4.12	0.48
H13	-2.09	3.18	-0.38
H14	-1.91	2.98	1.36
H15	-1.56	-0.90	-1.46
H16	-0.33	-3.03	-1.88
H17	2.50	-1.97	1.15
H18	1.27	0.15	1.56

O=NOC/C=C\CBr:

4.38 eV higher:
atom	x (Å)	y (Å)	z (Å)
O1	1.08	2.84	-1.84
N2	0.56	1.95	-1.63
O3	-0.12	2.14	-0.25
C4	-0.65	1.11	0.29
C5	0.09	0.20	0.98
C6	0.58	-0.98	0.76
C7	0.15	-1.71	-0.56
Br8	-0.99	-3.15	0.33
H9	-1.23	0.41	-0.67
H10	-1.64	1.41	0.70
H11	0.46	1.03	1.87
H12	1.15	-1.44	1.33
H13	-0.22	-1.13	-1.26
H14	1.19	-2.23	-0.83

Relaxed:
atom	x (Å)	y (Å)	z (Å)
O1	1.07	2.79	-1.91
N2	0.50	1.87	-1.46
O3	-0.18	2.23	-0.26
C4	-0.81	1.05	0.27
C5	0.15	0.25	1.08
C6	0.57	-0.99	0.80
C7	0.19	-1.77	-0.41
Br8	-1.19	-3.08	0.05
H9	-1.25	0.48	-0.54
H10	-1.61	1.44	0.89
H11	0.52	0.73	1.98
H12	1.24	-1.48	1.49
H13	-0.22	-1.17	-1.21
H14	1.02	-2.36	-0.78

FC(F)(F)[C@@H]1C=C(Cc2ccccc2)C1:

Relaxed:
atom	x (Å)	y (Å)	z (Å)
F1	-2.03	3.10	0.07
C2	-1.01	3.55	-0.67
F3	-0.80	4.82	-0.31
F4	-1.42	3.55	-1.95
C5	0.24	2.72	-0.51
C6	0.07	1.22	-0.66
C7	0.44	0.97	0.61
C8	0.61	-0.28	1.41
C9	0.29	-1.51	0.61
C10	1.28	-2.16	-0.13
C11	0.98	-3.26	-0.91
C12	-0.33	-3.74	-0.97
C13	-1.33	-3.10	-0.24
C14	-1.02	-1.99	0.54
C15	0.65	2.43	0.97
H16	1.01	3.18	-1.11
H17	-0.23	0.60	-1.49
H18	1.64	-0.32	1.78
H19	-0.03	-0.22	2.29
H20	2.30	-1.79	-0.08
H21	1.76	-3.76	-1.47
H22	-0.57	-4.60	-1.57
H23	-2.35	-3.46	-0.27
H24	-1.79	-1.49	1.11
H25	-0.04	2.83	1.72
H26	1.67	2.71	1.21

1.86 eV higher:
atom	x (Å)	y (Å)	z (Å)
F1	-2.02	3.16	0.07
C2	-1.04	3.54	-0.65
F3	-0.87	4.80	-0.34
F4	-1.37	3.55	-1.91
C5	0.20	2.75	-0.51
C6	-0.02	1.26	-0.65
C7	0.48	0.95	0.57
C8	0.60	-0.24	1.39
C9	0.33	-1.47	0.66
C10	1.24	-2.11	-0.22
C11	0.92	-3.26	-0.91
C12	-0.28	-3.74	-0.90
C13	-1.25	-3.05	-0.26
C14	-1.03	-1.94	0.62
C15	0.58	2.42	1.05
H16	1.00	3.12	-1.10
H17	-0.20	0.62	-1.52
H18	1.66	-0.25	1.76
H19	-0.02	-0.22	2.32
H20	2.29	-1.77	-0.04
H21	1.77	-3.83	-1.46
H22	-0.54	-4.50	-1.54
H23	-2.36	-3.48	-0.24
H24	-1.82	-1.45	1.13
H25	-0.08	2.85	1.70
H26	1.68	2.73	1.17